Bond dissociation enthalpy by substituent (calculated, gas phase, 298.15 K, machine-learned potential, ±0.6 kcal/mol)

| substituent | molecule | product | bond dissociation enthalpy (kcal/mol) |
| --- | --- | --- | --- |
| isopropyl | C#CCOc1cccc(C(C)C)c1 | C#CCOc1[c]ccc(C(C)C)c1 + [H] | 113.2 |
| carboxy | C#CCOc1cccc(C(=O)O)c1 | C#CCOc1[c]ccc(C(=O)O)c1 + [H] | 113.3 |
| phenyl | C#CCOc1cccc(-c2ccccc2)c1 | C#CCOc1[c]ccc(-c2ccccc2)c1 + [H] | 113.3 |
| cyclopropyl | C#CCOc1cccc(C2CC2)c1 | C#CCOc1[c]ccc(C2CC2)c1 + [H] | 113.3 |
| bromo | C#CCOc1cccc(Br)c1 | C#CCOc1[c]ccc(Br)c1 + [H] | 113.5 |
| fluoro | C#CCOc1cccc(F)c1 | C#CCOc1[c]ccc(F)c1 + [H] | 113.7 |
| dimethylamino | C#CCOc1cccc(N(C)C)c1 | C#CCOc1[c]ccc(N(C)C)c1 + [H] | 113.7 |
| nitro | C#CCOc1cccc([N+](=O)[O-])c1 | C#CCOc1[c]ccc([N+](=O)[O-])c1 + [H] | 113.8 |